## Computed electron affinities of radicals (gas phase, 298.15 K, from a machine-learned potential, ±1.9 kJ/mol)

radical: anion | electron affinity (kJ/mol)
[NH]C(=O)C=C=CCF: [NH-]C(=O)C=C=CCF | 295.4